Conformers (computed, gas phase, atoms numbered as in the SMILES, hydrogens last, ±0.004 eV)

N#Cc1ccc(/C(CCF)=N/O)cc1:

| conformer | shape | energy above the lowest (eV) |
| --- | --- | --- |
| 1 | C5-C6-C7-C8 -154°; C6-C7-C8-C9 -104°; C7-C8-C9-F10 67°; C7-N11-O12-H21 179° | 0.000 |
| 2 | C5-C6-C7-C8 19°; C6-C7-C8-C9 -97°; C7-C8-C9-F10 179°; C7-N11-O12-H21 179° | 0.036 |
| 3 | C5-C6-C7-C8 -148°; C6-C7-C8-C9 97°; C7-C8-C9-F10 -63°; C7-N11-O12-H21 -177° | 0.055 |
| 4 | C5-C6-C7-C8 -152°; C6-C7-C8-C9 63°; C7-C8-C9-F10 61°; C7-N11-O12-H21 -180° | 0.086 |

N#Cc1ccc(/C(CCF)=N\O)cc1:

| conformer | shape | energy above the lowest (eV) |
| --- | --- | --- |
| 1 | C5-C6-C7-C8 -56°; C6-C7-C8-C9 -58°; C7-C8-C9-F10 -59°; C7-N11-O12-H21 -179° | 0.000 |
| 2 | C5-C6-C7-C8 -50°; C6-C7-C8-C9 -180°; C7-C8-C9-F10 -180°; C7-N11-O12-H21 -177° | 0.010 |
| 3 | C5-C6-C7-C8 -135°; C6-C7-C8-C9 -110°; C7-C8-C9-F10 65°; C7-N11-O12-H21 176° | 0.012 |
| 4 | C5-C6-C7-C8 -128°; C6-C7-C8-C9 78°; C7-C8-C9-F10 -63°; C7-N11-O12-H21 176° | 0.029 |

N#Cc1ccc(/C(CCN)=N/O)cc1:

| conformer | shape | energy above the lowest (eV) |
| --- | --- | --- |
| 1 | C5-C6-C7-C8 25°; C6-C7-C8-C9 -106°; C7-C8-C9-N10 62°; C8-C9-N10-H21 -74°; C7-N11-O12-H23 179° | 0.000 |
| 2 | C5-C6-C7-C8 -13°; C6-C7-C8-C9 93°; C7-C8-C9-N10 -177°; C8-C9-N10-H21 176°; C7-N11-O12-H23 -178° | 0.024 |
| 3 | C5-C6-C7-C8 2°; C6-C7-C8-C9 -81°; C7-C8-C9-N10 -59°; C8-C9-N10-H21 -53°; C7-N11-O12-H23 177° | 0.034 |
| 4 | C5-C6-C7-C8 18°; C6-C7-C8-C9 -96°; C7-C8-C9-N10 180°; C8-C9-N10-H21 -70°; C7-N11-O12-H23 179° | 0.052 |